Electron affinities of radicals, calculated (isolated molecules, 298.15 K, ±0.5 kcal/mol):

radical: anion, electron affinity (kcal/mol)
- C=Cc1ccc(C[NH])cc1: C=Cc1ccc(C[NH-])cc1, 25.7
- C=Cc1ccc([N]C(C)=O)cc1: C=Cc1ccc([N-]C(C)=O)cc1, 62.2
- [CH2]C(=O)Nc1ccc(C=C)cc1: C=Cc1ccc(NC([CH2-])=O)cc1, 47.0